Electron affinities of radicals, computed (gas phase, 298.15 K, ±2 kJ/mol)

| radical | anion | electron affinity (kJ/mol) |
| --- | --- | --- |
| C=CC(OC)C1CCOC([NH])N1 | C=CC(OC)C1CCOC([NH-])N1 | 135.6 |
| C=CC(OC)C1CCOC(N)[N]1 | C=CC(OC)C1CCOC(N)[N-]1 | 159.3 |
| C=CC(O[CH]C(C)=O)(c1cn[nH]n1)C(C)O | C=CC(O[CH-]C(C)=O)(c1cn[nH]n1)C(C)O | 206.7 |
| [CH2]C(=O)COC(C=C)(c1cn[nH]n1)C(C)O | C=CC(OCC([CH2-])=O)(c1cn[nH]n1)C(C)O | 237.9 |
| C=CC(OCC(C)=O)(c1cn[nH]n1)C(C)[O] | C=CC(OCC(C)=O)(c1cn[nH]n1)C(C)[O-] | 255.4 |
| C=CC([O])c1nncs1 | C=CC([O-])c1nncs1 | 289.8 |
| C=CC([O])c1nnns1 | C=CC([O-])c1nnns1 | 319.2 |
| C=CC(O)C1(B([O])O)CCC1 | C=CC(O)C1(B([O-])O)CCC1 | 364.1 |
| C=CC(OCC(C)=O)(C1=N[N]N=C1)C(C)O | C=CC(OCC(C)=O)(c1cn[n-]n1)C(C)O | 402.7 |